**Computed reaction thermochemistry (isolated molecules, 298.15 K, machine-learned potential, ±3 kJ/mol)**

reaction                                                       reaction enthalpy (kJ/mol)
C#Cc1noc(Cl)n1 + [H][H] → C=Cc1noc(Cl)n1                       -200
C#Cc1oc(F)nc1O + C → C#C + Cc1oc(F)nc1O                        20
C#Cc1oc(F)nc1O + [H][H] → C=Cc1oc(F)nc1O                       -188
C#Cc1oncc1O + [H][H] → C=Cc1oncc1O                             -180
C#Cc1oncc1O + O[N+](=O)[O-] → C#Cc1onc([N+](=O)[O-])c1O + O    -96
C#Cc1oncc1O + ClCl → C#Cc1onc(Cl)c1O + Cl                      -106
C#Cn1cnc(C)c1 + ClCl → C#Cn1cc(C)nc1Cl + Cl                    -111
C#Cn1cnc(C)c1 + O[N+](=O)[O-] → C#Cn1cnc(C)c1[N+](=O)[O-] + O  -98
C#Cn1cnc(C)c1 + [H][H] → C=Cn1cnc(C)c1                         -209
C#Cn1cnc(C)c1 + ClCl → C#Cn1cnc(CCl)c1 + Cl                    -109
C#Cn1cnc(CN)n1 + ClCl → C#Cn1nc(CN)nc1Cl + Cl                  -108
C#Cn1cnc(CN)n1 + [H][H] → C=Cn1cnc(CN)n1                       -222
C#Cn1cnc(CN)n1 + ClCl → C#Cn1cnc(C(N)Cl)n1 + Cl                -136
C#Cn1cnc(F)c1 + ClCl → C#Cn1cc(F)nc1Cl + Cl                    -107
C#Cn1cnc(F)c1 + ClCl → C#Cn1cnc(F)c1Cl + Cl                    -98
C#Cn1cnc(F)c1 + [H][H] → C=Cn1cnc(F)c1                         -213
C#Cn1cnc(F)c1 + O[N+](=O)[O-] → C#Cn1cnc(F)c1[N+](=O)[O-] + O  -82